# Geometry and vibrations of O/N=C\[C@@H]1CCSC[C@@H](O)C1, C7H13NO2S, calculated (gas phase, Å, at the energy minimum)

Vibrational wavenumbers, cm⁻¹: 64, 69, 105, 148, 219, 237, 255, 287, 300, 361, 425, 444, 454, 478, 514, 571, 630, 689, 723, 756, 808, 839, 858, 874, 916, 934, 948, 1013, 1038, 1069, 1091, 1110, 1144, 1184, 1213, 1232, 1241, 1274, 1297, 1312, 1331, 1337, 1341, 1374, 1388, 1389, 1416, 1435, 1456, 1480, 1487, 1502, 1702, 3014, 3039, 3046, 3048, 3056, 3066, 3077, 3091, 3110, 3119, 3165, 3710, 3844
Zero-point energy: 5.526 eV
Entropy at 298.15 K (vibrations below 60 cm^-1 counted as 60): 434.1 J/(mol K)
Rotational constants (GHz): 1.468, 0.686, 0.555

24
O/N=C\[C@@H]1CCSC[C@@H](O)C1 C7H13NO2S
H -1.0100 -1.3447 -1.9558
H 1.9517 -1.9529 -1.1023
C -2.0357 -0.4354 -0.2522
C 0.2082 0.7452 0.2929
H -1.1690 1.2390 -1.2794
H 0.1965 0.2179 1.2509
C 1.3784 -1.4684 -0.3133
H -1.7788 1.5715 0.3362
C 1.1545 -0.0067 -0.6647
O -2.4047 -0.7982 1.0640
C -1.3935 -1.6232 -0.9750
H 3.0805 1.6070 2.3010
H 2.1362 0.4670 -0.6613
S -0.1156 -2.4548 -0.0010
H -1.6744 -1.3214 1.4201
H 0.7719 0.0783 -1.6837
H -2.9744 -0.2197 -0.7676
H 1.9506 -1.5365 0.6117
N 1.7593 2.4147 1.2689
C 0.7348 2.1239 0.5655
O 2.3670 1.2475 1.7696
H -2.1522 -2.3914 -1.1202
C -1.2149 0.8491 -0.2570
H 0.2337 2.9922 0.1527